Relaxed molecules, calculated positions (Å). Atoms in no particular order

22
C7H12BrOP
O 0.629 -0.488 -0.521
C 0.282 0.521 1.668
H 0.501 1.540 -0.188
H -3.291 -1.130 -0.139
H 2.236 -1.251 -1.448
H -1.087 -0.075 -2.374
H 1.094 -1.442 1.748
H -1.289 1.691 -2.339
C 2.850 0.466 -0.376
H 3.870 0.369 -0.709
H -0.021 1.386 2.246
C -1.696 0.743 -1.991
H 2.608 1.269 0.302
P -1.764 0.734 -0.158
C 1.961 -0.430 -0.799
H -1.636 -1.700 -0.456
Br 1.000 -0.647 4.136
H -2.710 0.650 -2.379
C 0.066 0.607 0.187
C 0.775 -0.554 2.270
C -2.242 -1.011 0.131
H -2.137 -1.249 1.189

Bonds of each atom but hydrogen, with their lengths:
O1: C15 1.362, C19 1.420
C2: H11 1.084, C19 1.499, C20 1.327
C9: H10 1.077, H13 1.078, C15 1.331
C12: H6 1.089, H8 1.089, P14 1.834, H18 1.090
P14: C12 1.834, C19 1.867, C21 1.832
C15: O1 1.362, H5 1.082, C9 1.331
Br17: C20 1.882
C19: O1 1.420, C2 1.499, H3 1.096, P14 1.867
C20: C2 1.327, H7 1.078, Br17 1.882
C21: H4 1.090, P14 1.832, H16 1.089, H22 1.090

Double bonds: C2=C20, C9=C15

SMILES: C=CO[C@H](/C=C/Br)P(C)C

Atoms in the order of the SMILES: C9, C15, O1, C19, C2, C20, Br17, P14, C21, C12


24
C11H9NO2S
H -3.509 2.360 -0.189
H 3.284 -1.054 -0.560
C -1.807 -1.786 1.227
S 0.744 -1.736 1.094
O 1.512 0.633 -2.422
C -0.189 2.426 -0.749
N -2.226 0.838 0.281
H -2.837 -1.480 1.147
C -2.475 2.045 -0.216
H 0.605 -3.967 2.049
C 0.071 1.168 -0.236
H -1.754 3.854 -1.131
O 1.372 0.695 -0.165
C -1.496 2.880 -0.742
C -0.001 -3.139 1.722
H 3.926 0.576 -0.437
C -0.779 -0.965 0.830
H -2.021 -3.807 2.092
H 0.621 3.019 -1.147
C -1.363 -3.030 1.735
C 3.378 -0.105 -1.084
C -0.963 0.380 0.276
H 3.902 -0.243 -2.022
C 2.011 0.439 -1.352

Bonds of each atom but hydrogen, with their lengths:
C3: H8 1.077, C17 1.374, C20 1.415
S4: C15 1.708, C17 1.727
O5: C24 1.196
C6: C11 1.383, C14 1.384, H19 1.080
N7: C9 1.329, C22 1.343
C9: H1 1.081, N7 1.329, C14 1.390
C11: C6 1.383, O13 1.386, C22 1.397
O13: C11 1.386, C24 1.372
C14: C6 1.384, C9 1.390, H12 1.080
C15: S4 1.708, H10 1.077, C20 1.366
C17: C3 1.374, S4 1.727, C22 1.466
C20: C3 1.415, C15 1.366, H18 1.079
C21: H2 1.088, H16 1.088, H23 1.083, C24 1.495
C22: N7 1.343, C11 1.397, C17 1.466
C24: O5 1.196, O13 1.372, C21 1.495

Double bond: O5=C24
Aromatic bonds: C3:C17, C3:C20, S4:C15, S4:C17, C6:C11, C6:C14, N7:C9, N7:C22, C9:C14, C11:C22, C15:C20

SMILES: CC(=O)Oc1cccnc1-c1cccs1

Atoms in the order of the SMILES: C21, C24, O5, O13, C11, C6, C14, C9, N7, C22, C17, C3, C20, C15, S4